Calculated positions (Å), relaxed molecules. Atoms in no particular order

atom x y z
C1 0.670 -1.466 0.679
H2 2.343 1.060 0.483
C3 -1.888 -1.091 -2.204
H4 1.306 -0.115 2.294
C5 1.286 0.843 0.318
S6 0.481 2.470 0.315
H7 0.523 2.239 2.687
H8 1.665 -1.916 0.680
H9 -1.271 -1.439 -3.019
H10 -0.019 -2.164 1.153
C11 0.257 -1.120 -0.755
H12 0.512 3.938 2.153
C13 0.715 -0.108 1.380
H14 2.039 -0.104 -1.480
H15 -1.685 -3.029 -1.134
C16 -1.226 -0.877 -0.875
O17 -0.987 2.237 0.348
C18 1.070 0.152 -1.051
H19 -3.109 -2.032 -0.594
H20 2.027 3.001 2.064
H21 0.554 0.797 -1.764
H22 -0.299 0.211 1.631
C23 0.942 2.954 1.983
H24 -1.606 -0.048 -0.292
C25 -2.139 -2.050 -1.067
H26 -2.687 -0.424 -2.489
H27 0.529 -1.922 -1.447

SMILES: C[S@](=O)[C@H]1CC[C@@H](C2CC2)C1


atom x y z
H1 -2.040 0.734 1.838
C2 -0.385 -0.530 -0.135
H3 2.583 0.784 -2.541
C4 1.470 1.027 -0.752
O5 2.100 2.010 -0.417
H6 0.881 0.289 -2.677
C7 0.381 0.536 0.131
H8 -0.866 -0.280 2.667
H9 0.245 1.118 1.034
H10 2.022 -0.744 -1.827
H11 -0.251 -1.112 -1.038
H12 -2.562 -0.806 2.556
C13 -1.474 -1.022 0.748
C14 1.761 0.294 -2.033
O15 -2.110 -1.999 0.407
C16 -1.755 -0.298 2.037

SMILES: CC(=O)/C=C/C(C)=O